Molecules in contact, calculated (gas phase, best geometry found, against the relaxed molecules far apart, machine-learned potential, ±0.4 kJ/mol)

{"pair": "C=CCP with acetone, CC(C)=O", "interaction_energy_kj_per_mol": -13.2}
{"pair": "C=C/C=C/C#N with chloromethane, CCl", "interaction_energy_kj_per_mol": -17.2}
{"pair": "C=C(C)CC#N with methanol, CO", "interaction_energy_kj_per_mol": -21.5}
{"pair": "C[C@@H]1CC(=O)N1 with thiophene, c1ccsc1", "interaction_energy_kj_per_mol": -21.8}

21
C=CCP and CC(C)=O, interaction energy -13.2 kJ/mol
C -1.090 -0.028 -2.588
C -0.116 -0.662 -1.938
C -0.242 -2.051 -1.396
P -0.199 -2.036 0.466
H -2.044 -0.504 -2.777
H -0.958 0.981 -2.952
H 0.823 -0.151 -1.751
H 0.553 -2.689 -1.778
H -1.199 -2.482 -1.693
H 1.184 -1.800 0.617
H -0.079 -3.431 0.657
C -0.435 2.054 0.651
C 0.813 1.349 1.113
C 0.881 0.995 2.576
O 1.709 1.065 0.346
H -0.330 2.363 -0.384
H -1.280 1.370 0.740
H -0.642 2.916 1.285
H 0.813 1.900 3.180
H 1.808 0.475 2.791
H 0.031 0.364 2.837

16
C=C/C=C/C#N and CCl, interaction energy -17.2 kJ/mol
C 3.110 0.916 0.234
C 2.444 -0.081 0.829
C 1.043 -0.342 0.570
C 0.363 -1.339 1.163
C -1.017 -1.569 0.887
N -2.139 -1.766 0.672
H 2.617 1.571 -0.471
H 4.155 1.096 0.440
H 2.949 -0.730 1.533
H 0.529 0.300 -0.135
H 0.836 -2.004 1.872
C -3.124 0.743 -1.484
Cl -1.457 1.247 -1.875
H -3.603 1.559 -0.956
H -3.636 0.540 -2.416
H -3.072 -0.143 -0.864

19
C=C(C)CC#N and CO, interaction energy -21.5 kJ/mol
C 1.466 -1.057 1.178
C 1.026 -1.933 0.278
C 1.610 -3.302 0.106
C -0.115 -1.636 -0.667
C -0.693 -0.306 -0.502
N -1.144 0.747 -0.362
H 2.287 -1.312 1.833
H 1.026 -0.075 1.283
H 0.852 -4.070 0.268
H 2.424 -3.468 0.807
H 1.993 -3.437 -0.907
H 0.222 -1.734 -1.701
H -0.912 -2.371 -0.531
C -1.521 4.315 -0.160
O -2.584 3.390 -0.248
H -1.954 5.311 -0.180
H -0.956 4.203 0.769
H -0.829 4.224 -1.001
H -2.197 2.509 -0.264